## Bonds broken and formed, computed (isolated molecules, 298.15 K, bond dissociation enthalpies in kJ/mol, from a machine-learned potential, ±2 kJ/mol)

CC(=O)c1ccncc1[N+](=O)[O-] + BrBr → CC(=O)c1c(Br)cncc1[N+](=O)[O-] + Br
Broken: C-H in CC(=O)c1ccncc1[N+](=O)[O-] 477, Br-Br in BrBr 192
Formed: C-Br in CC(=O)c1c(Br)cncc1[N+](=O)[O-] 339, H-Br in Br 365
ΔH = 669 - 704 = -35 kJ/mol